# Calculated tautomers (isolated molecules, 298.15 K, ±0.4 kcal/mol)

| tautomer A | tautomer B | ΔH (A to B) (kcal/mol) | ΔG (A to B) (kcal/mol) |
| --- | --- | --- | --- |
| CS(=O)C=CC=C=O | CS(=O)C=CC#CO | 31.8 | 30.9 |